Reaction enthalpies from bond strengths, calculated (isolated molecules, 298.15 K, bond dissociation enthalpies in kJ/mol, ±2 kJ/mol):

CC(=O)c1ncccc1CN + hydrogen fluoride (F) -> NCF + 2-acetylpyridine (CC(=O)c1ccccn1): ΔH 19.3 kJ/mol
  broken: C-C in CC(=O)c1ncccc1CN 405.3, F-H in hydrogen fluoride (F) 570.3
  formed: C-F in NCF 475.2, C-H in 2-acetylpyridine (CC(=O)c1ccccn1) 481.1

CC(=O)c1ncccc1O + hydrogen chloride (Cl) -> O=C(CCl)c1ncccc1O + hydrogen ([H][H]): ΔH 84.8 kJ/mol
  broken: C-H in CC(=O)c1ncccc1O 400.9, Cl-H in hydrogen chloride (Cl) 431.1
  formed: C-Cl in O=C(CCl)c1ncccc1O 311.8, H-H in hydrogen ([H][H]) 435.4

CC(C)(C)c1cccnc1C(C)(C)C + hydrogen peroxide (OO) -> tert-butanol (CC(C)(C)O) + CC(C)(C)c1cccnc1O: ΔH -354.1 kJ/mol
  broken: C-C in CC(C)(C)c1cccnc1C(C)(C)C 309.1, O-O in hydrogen peroxide (OO) 209.5
  formed: C-O in tert-butanol (CC(C)(C)O) 402.1, C-O in CC(C)(C)c1cccnc1O 470.6

CC(C)(C)c1cccnc1C=O + water (O) -> CC(C)(C)c1cccnc1C(=O)O + hydrogen ([H][H]): ΔH -18.9 kJ/mol
  broken: C-H in CC(C)(C)c1cccnc1C=O 376.2, O-H in water (O) 496.4
  formed: C-O in CC(C)(C)c1cccnc1C(=O)O 456.1, H-H in hydrogen ([H][H]) 435.4